# Reaction thermochemistry, computed (isolated molecules, 298.15 K, ±0.03 eV)

reaction	reaction enthalpy (eV)	Gibbs energy of reaction (eV)
O=[N+]([O-])CCc1cccc(O)c1 + ClCl (chlorine) = O=[N+]([O-])CCc1cc(O)ccc1Cl + Cl (hydrogen chloride)	-1.287	-1.258
O=[N+]([O-])CCc1cccc(O)c1 + O[N+](=O)[O-] (nitric acid) = O=[N+]([O-])CCc1cccc(O)c1[N+](=O)[O-] + O (water)	-1.302	-1.196
O=[N+]([O-])CCc1cccc(O)c1 + ClCl (chlorine) = O=[N+]([O-])C(Cl)Cc1cccc(O)c1 + Cl (hydrogen chloride)	-1.106	-1.076
O=[N+]([O-])CCc1cccc(O)c1 + ClCl (chlorine) = O=[N+]([O-])CC(Cl)c1cccc(O)c1 + Cl (hydrogen chloride)	-1.167	-1.142
O=[N+]([O-])CCc1cccc(O)c1 + O[N+](=O)[O-] (nitric acid) = O=[N+]([O-])CCc1cc(O)ccc1[N+](=O)[O-] + O (water)	-1.286	-1.202
O=[N+]([O-])CCc1cccc(O)c1 + C (methane) = CC[N+](=O)[O-] + Cc1cccc(O)c1	0.134	-0.013
O=[N+]([O-])CCc1cccc(O)c1 + C (methane) = CCc1cccc(O)c1 + C[N+](=O)[O-] (nitromethane)	0.226	0.084
O=[N+]([O-])CCc1cccc(O)c1 + ClCl (chlorine) = O=[N+]([O-])CCc1ccc(Cl)c(O)c1 + Cl (hydrogen chloride)	-1.312	-1.281
O=[N+]([O-])CCc1cccc(S)c1 + C (methane) = CC[N+](=O)[O-] + Cc1cccc(S)c1	0.121	-0.032
O=[N+]([O-])CCc1cccc(S)c1 + ClCl (chlorine) = O=[N+]([O-])CCc1cc(S)ccc1Cl + Cl (hydrogen chloride)	-1.291	-1.264
O=[N+]([O-])CCc1cccc(S)c1 + 3 [H][H] (hydrogen) = NCCc1cccc(S)c1 + 2 O (water)	-4.478	-4.343
O=[N+]([O-])CCc1cccc(S)c1 + O[N+](=O)[O-] (nitric acid) = O=[N+]([O-])CCc1cc(S)ccc1[N+](=O)[O-] + O (water)	-1.256	-1.168
O=[N+]([O-])CCc1cccc(S)c1 + ClCl (chlorine) = O=[N+]([O-])CC(Cl)c1cccc(S)c1 + Cl (hydrogen chloride)	-1.169	-1.147
O=[N+]([O-])CCc1cccc(S)c1 + ClCl (chlorine) = O=[N+]([O-])C(Cl)Cc1cccc(S)c1 + Cl (hydrogen chloride)	-1.103	-1.074
O=[N+]([O-])CCc1cccc(S)c1 + ClCl (chlorine) = O=[N+]([O-])CCc1cccc(S)c1Cl + Cl (hydrogen chloride)	-1.279	-1.247
O=[N+]([O-])CCc1cccc(S)c1 + C (methane) = CCc1cccc(S)c1 + C[N+](=O)[O-] (nitromethane)	0.211	0.062